Computed positions (Å) and forces (eV/Å, ±0.009), distorted molecules. Atoms in the order of the SMILES, hydrogens last

N=C([SiH3])CCO

Energy above the relaxed shape: 2.138 eV

atom,x (Å),y (Å),z (Å),Fx (eV/Å),Fy (eV/Å),Fz (eV/Å)
N1,1.065,-0.957,-0.633,-3.961,-1.382,1.622
C2,-0.132,-0.640,0.000,6.399,2.773,-2.641
Si3,-1.436,-1.778,0.227,-5.169,1.700,2.885
C4,-0.262,0.879,0.338,0.991,0.712,-1.228
C5,0.942,1.853,-0.328,0.232,-8.012,1.263
O6,2.195,1.425,0.300,-1.680,5.499,0.867
H7,1.020,-2.015,-0.839,0.279,1.795,0.284
H8,-1.182,-3.070,-0.067,0.794,-2.760,-0.984
H9,-1.935,-1.778,1.781,0.745,0.061,-1.777
H10,-2.711,-1.188,-0.499,1.273,-0.697,0.446
H11,-0.189,0.974,1.446,-0.477,0.225,-0.813
H12,-1.211,1.259,-0.131,0.497,-0.362,0.996
H13,0.921,1.665,-1.389,0.195,0.377,-0.336
H14,0.844,2.755,0.002,-1.134,5.489,1.330
H15,2.280,0.617,-0.035,1.017,-5.417,-1.916

COC(=N)Cc1ccccc1

Energy above the relaxed shape: 4.548 eV

atom,x (Å),y (Å),z (Å),Fx (eV/Å),Fy (eV/Å),Fz (eV/Å)
C1,-3.365,1.441,-1.528,-1.808,2.393,-2.131
O2,-2.252,1.762,-0.780,2.020,-0.851,0.379
C3,-1.397,0.716,-0.634,3.483,0.108,3.047
N4,-1.451,-0.482,-0.973,-10.189,5.755,-4.258
C5,-0.151,1.079,0.282,-2.815,8.220,-2.147
C6,0.892,0.152,0.439,-3.236,-2.002,5.314
C7,1.852,-0.109,-0.400,0.732,4.305,-4.361
C8,2.806,-0.987,-0.298,2.673,-6.966,4.929
C9,2.609,-1.810,0.878,1.094,-2.014,3.227
C10,1.486,-1.648,1.904,4.947,-1.318,-3.562
C11,0.696,-0.613,1.627,0.639,-0.260,-1.190
H12,-4.010,2.441,-1.674,1.282,-2.429,0.746
H13,-3.090,1.129,-2.545,0.000,-0.050,0.289
H14,-3.836,0.635,-1.035,-1.234,-0.653,0.247
H15,-0.797,-1.020,-0.781,7.746,-5.708,2.555
H16,-0.620,1.601,1.263,1.356,-1.432,-2.039
H17,0.323,2.076,-0.359,-1.228,-2.276,1.764
H18,2.029,0.664,-1.113,-0.441,0.434,-1.141
H19,3.700,-1.359,-0.799,-0.473,1.269,-0.747
H20,3.470,-2.593,1.331,-2.260,2.029,-1.909
H21,1.470,-2.304,2.760,-0.142,0.130,0.032
H22,-0.015,-0.502,2.361,-2.145,1.317,0.953